Conformers, computed (gas phase, atoms numbered as in the SMILES, hydrogens last, from a machine-learned potential, ±0.1 kcal/mol)

C[C@@]1(C(F)F)NCO[C@H](N)[C@@H]1N

{"conformer": "1", "shape": "C1-C2-C3-F4 52°; O8-C9-N10-H21 61°; C9-C11-N12-H24 89°; C1 on C2 axial; C3 on C2 equatorial; N10 on C9 equatorial; N12 on C11 axial", "delta_e_kcal_per_mol": 0.00}
{"conformer": "2", "shape": "C1-C2-C3-F4 49°; O8-C9-N10-H21 52°; C9-C11-N12-H24 -67°; C1 on C2 axial; C3 on C2 equatorial; N10 on C9 equatorial; N12 on C11 axial", "delta_e_kcal_per_mol": 0.68}
{"conformer": "3", "shape": "C1-C2-C3-F4 166°; O8-C9-N10-H21 -70°; C9-C11-N12-H24 174°; C1 on C2 axial; C3 on C2 equatorial; N10 on C9 equatorial; N12 on C11 axial", "delta_e_kcal_per_mol": 1.36}
{"conformer": "4", "shape": "C1-C2-C3-F4 157°; O8-C9-N10-H21 65°; C9-C11-N12-H24 64°; C1 on C2 axial; C3 on C2 equatorial; N10 on C9 equatorial; N12 on C11 axial", "delta_e_kcal_per_mol": 1.92}
{"conformer": "5", "shape": "C1-C2-C3-F4 -64°; O8-C9-N10-H21 61°; C9-C11-N12-H24 144°; C1 on C2 equatorial; C3 on C2 axial; N10 on C9 axial; N12 on C11 equatorial", "delta_e_kcal_per_mol": 3.28}

C[C@@]1(C(F)F)O[C@@H](N)C[C@@H](F)[C@@H]1N

{"conformer": "1", "shape": "C1-C2-C3-F4 63°; O6-C7-N8-H19 58°; C10-C12-N13-H25 159°; C1 on C2 equatorial; C3 on C2 axial; N8 on C7 equatorial; F11 on C10 equatorial; N13 on C12 equatorial", "delta_e_kcal_per_mol": 0.00}
{"conformer": "2", "shape": "C1-C2-C3-F4 -172°; O6-C7-N8-H19 -60°; C10-C12-N13-H25 56°; C1 on C2 equatorial; C3 on C2 axial; N8 on C7 equatorial; F11 on C10 equatorial; N13 on C12 equatorial", "delta_e_kcal_per_mol": 0.59}
{"conformer": "3", "shape": "C1-C2-C3-F4 -169°; O6-C7-N8-H19 59°; C10-C12-N13-H25 173°; C1 on C2 equatorial; C3 on C2 axial; N8 on C7 equatorial; F11 on C10 equatorial; N13 on C12 equatorial", "delta_e_kcal_per_mol": 2.14}
{"conformer": "4", "shape": "C1-C2-C3-F4 -47°; O6-C7-N8-H19 -60°; C10-C12-N13-H25 -70°; C1 on C2 equatorial; C3 on C2 axial; N8 on C7 equatorial; F11 on C10 equatorial; N13 on C12 equatorial", "delta_e_kcal_per_mol": 2.96}
{"conformer": "5", "shape": "C1-C2-C3-F4 65°; O6-C7-N8-H19 175°; C10-C12-N13-H25 159°; C1 on C2 equatorial; C3 on C2 axial; N8 on C7 equatorial; F11 on C10 equatorial; N13 on C12 equatorial", "delta_e_kcal_per_mol": 4.01}

C[C@@]1(C(F)F)O[C@@H](N)C[C@H](F)[C@@H]1N

{"conformer": "1", "shape": "C1-C2-C3-F4 59°; O6-C7-N8-H19 57°; C10-C12-N13-H25 59°; C1 on C2 equatorial; C3 on C2 axial; N8 on C7 equatorial; F11 on C10 axial; N13 on C12 equatorial", "delta_e_kcal_per_mol": 0.00}
{"conformer": "2", "shape": "C1-C2-C3-F4 49°; O6-C7-N8-H19 59°; C10-C12-N13-H25 47°", "delta_e_kcal_per_mol": 0.69}
{"conformer": "3", "shape": "C1-C2-C3-F4 -174°; O6-C7-N8-H19 56°; C10-C12-N13-H25 76°; C1 on C2 equatorial; C3 on C2 axial; N8 on C7 equatorial; F11 on C10 axial; N13 on C12 equatorial", "delta_e_kcal_per_mol": 1.12}
{"conformer": "4", "shape": "C1-C2-C3-F4 -52°; O6-C7-N8-H19 57°; C10-C12-N13-H25 -58°; C1 on C2 equatorial; C3 on C2 axial; N8 on C7 equatorial; F11 on C10 axial; N13 on C12 equatorial", "delta_e_kcal_per_mol": 2.42}

C[C@@]1(C(F)F)O[C@H](N)C[C@@H](F)[C@@H]1N

{"conformer": "1", "shape": "C1-C2-C3-F4 -72°; O6-C7-N8-H19 -59°; C10-C12-N13-H25 159°; C1 on C2 axial; C3 on C2 equatorial; N8 on C7 equatorial; F11 on C10 axial; N13 on C12 axial", "delta_e_kcal_per_mol": 0.00}
{"conformer": "2", "shape": "C1-C2-C3-F4 -72°; O6-C7-N8-H19 68°; C10-C12-N13-H25 160°; C1 on C2 axial; C3 on C2 equatorial; N8 on C7 equatorial; F11 on C10 axial; N13 on C12 axial", "delta_e_kcal_per_mol": 3.37}
{"conformer": "3", "shape": "C1-C2-C3-F4 175°; O6-C7-N8-H19 -59°; C10-C12-N13-H25 161°", "delta_e_kcal_per_mol": 3.47}
{"conformer": "4", "shape": "C1-C2-C3-F4 -66°; O6-C7-N8-H19 63°; C10-C12-N13-H25 -58°; C1 on C2 axial; C3 on C2 equatorial; N8 on C7 equatorial; F11 on C10 axial; N13 on C12 axial", "delta_e_kcal_per_mol": 3.83}
{"conformer": "5", "shape": "C1-C2-C3-F4 -67°; O6-C7-N8-H19 60°; C10-C12-N13-H25 57°", "delta_e_kcal_per_mol": 5.19}

C[C@@]1(C(N)=O)C[C@H](/C=N/O)[C@@]1(Cl)CN

{"conformer": "1", "shape": "C1-C2-C3-N4 -65°; C2-C3-N4-H18 -18°; C6-C7-C8-N9 134°; C8-N9-O10-H24 179°; C7-C11-C13-N14 173°; hydrogen bond N4-H···N14 2.16 Å", "delta_e_kcal_per_mol": 0.00}
{"conformer": "2", "shape": "C1-C2-C3-N4 -65°; C2-C3-N4-H18 -172°; C6-C7-C8-N9 12°; C8-N9-O10-H24 178°; C7-C11-C13-N14 173°; hydrogen bond N4-H···N14 2.16 Å", "delta_e_kcal_per_mol": 1.49}
{"conformer": "3", "shape": "C1-C2-C3-N4 115°; C2-C3-N4-H18 176°; C6-C7-C8-N9 131°; C8-N9-O10-H24 -179°; C7-C11-C13-N14 175°; hydrogen bond N14-H···O5 2.29 Å", "delta_e_kcal_per_mol": 3.18}
{"conformer": "4", "shape": "C1-C2-C3-N4 118°; C2-C3-N4-H18 15°; C6-C7-C8-N9 11°; C8-N9-O10-H24 179°; C7-C11-C13-N14 174°; hydrogen bond N14-H···O5 2.29 Å", "delta_e_kcal_per_mol": 3.47}

C[C@@]1(C(N)=O)C[C@@H]2CCONC[C@@H]2N1

{"conformer": "1", "shape": "C1-C2-C3-N4 -109°; C2-C3-N4-H18 -16°", "delta_e_kcal_per_mol": 0.00}
{"conformer": "2", "shape": "C1-C2-C3-N4 -142°; C2-C3-N4-H18 -3°", "delta_e_kcal_per_mol": 0.80}
{"conformer": "3", "shape": "C1-C2-C3-N4 -85°; C2-C3-N4-H18 10°", "delta_e_kcal_per_mol": 2.36}